## Conformers of NS(=O)(=O)c1cncnc1[C@@H](O)[C@@H]1CCSCNC1, calculated (gas phase, atoms numbered as in the SMILES, hydrogens last, ±0.4 kJ/mol)

conformer  shape                                                                                                                                                                   ΔE (kJ/mol)
1          H20-N1-S2-O3 13°; N1-S2-C5-C6 -88°; N9-C10-C11-O12 -7°; C10-C11-O12-H25 5°; C10-C11-C13-C14 -63°; hydrogen bond O12-H···N9 1.94 Å                                       0.0
2          H20-N1-S2-O3 -117°; N1-S2-C5-C6 110°; N9-C10-C11-O12 -30°; C10-C11-O12-H25 30°; C10-C11-C13-C14 -73°; hydrogen bond O12-H···N9 2.09 Å                                   7.7
3          H20-N1-S2-O3 10°; N1-S2-C5-C6 115°; N9-C10-C11-O12 -54°; C10-C11-O12-H25 49°; C10-C11-C13-C14 -176°                                                                     12.6
4          H20-N1-S2-O3 102°; N1-S2-C5-C6 116°; N9-C10-C11-O12 179°; C10-C11-O12-H25 -63°; C10-C11-C13-C14 -62°; hydrogen bond N1-H···O12 2.13 Å; hydrogen bond O12-H···O3 1.95 Å  12.8
5          H20-N1-S2-O3 37°; N1-S2-C5-C6 -100°; N9-C10-C11-O12 143°; C10-C11-O12-H25 89°; C10-C11-C13-C14 175°; hydrogen bond N1-H···O12 2.21 Å; hydrogen bond O12-H···O4 1.97 Å   14.4